Conformers, computed (isolated molecules, atoms numbered as in the SMILES, hydrogens last, ±0.004 eV):

O/C=C\[C@H]1C[C@H]1c1ccc(F)cc1:

conformer: shape | relative energy (eV)
1: H14-O1-C2-C3 0°; C2-C3-C4-C5 53°; C5-C6-C7-C8 17° | 0.000
2: H14-O1-C2-C3 9°; C2-C3-C4-C5 -134°; C5-C6-C7-C8 -160° | 0.002
3: H14-O1-C2-C3 -1°; C2-C3-C4-C5 56°; C5-C6-C7-C8 -33° | 0.013
4: H14-O1-C2-C3 2°; C2-C3-C4-C5 -166°; C5-C6-C7-C8 140° | 0.042
5: H14-O1-C2-C3 2°; C2-C3-C4-C5 -171°; C5-C6-C7-C8 -41° | 0.043

OC[C@H]1C[C@H]1/C=C/C(F)F:

1: H11-O1-C2-C3 -176°; O1-C2-C3-C4 -150°; C4-C5-C6-C7 -17°; C6-C7-C8-F9 -120° | 0.000
2: H11-O1-C2-C3 66°; O1-C2-C3-C4 -152°; C4-C5-C6-C7 -4°; C6-C7-C8-F9 -119° | 0.001
3: H11-O1-C2-C3 180°; O1-C2-C3-C4 -17°; C4-C5-C6-C7 -150°; C6-C7-C8-F9 -122° | 0.006
4: H11-O1-C2-C3 -56°; O1-C2-C3-C4 82°; C4-C5-C6-C7 -20°; C6-C7-C8-F9 -121° | 0.030
5: H11-O1-C2-C3 -53°; O1-C2-C3-C4 82°; C4-C5-C6-C7 -21°; C6-C7-C8-F9 125° | 0.068

OC[C@H]1C[C@H]1/C=C\C(F)F:

1: H11-O1-C2-C3 47°; O1-C2-C3-C4 -150°; C4-C5-C6-C7 -169°; C6-C7-C8-F9 -54° | 0.000
2: H11-O1-C2-C3 -64°; O1-C2-C3-C4 -148°; C4-C5-C6-C7 -50°; C6-C7-C8-F9 -135° | 0.020
3: H11-O1-C2-C3 -83°; O1-C2-C3-C4 -25°; C4-C5-C6-C7 148°; C6-C7-C8-F9 126° | 0.022
4: H11-O1-C2-C3 -55°; O1-C2-C3-C4 83°; C4-C5-C6-C7 -43°; C6-C7-C8-F9 103° | 0.029
5: H11-O1-C2-C3 -54°; O1-C2-C3-C4 84°; C4-C5-C6-C7 -44°; C6-C7-C8-F9 -138° | 0.029

OC[C@H]1C[C@@H]1/C=C/C(F)F:

1: H11-O1-C2-C3 -53°; O1-C2-C3-C4 84°; C4-C5-C6-C7 16°; C6-C7-C8-F9 -123° | 0.000
2: H11-O1-C2-C3 56°; O1-C2-C3-C4 -153°; C4-C5-C6-C7 14°; C6-C7-C8-F9 -123° | 0.001
3: H11-O1-C2-C3 -174°; O1-C2-C3-C4 -152°; C4-C5-C6-C7 -91°; C6-C7-C8-F9 -120° | 0.033
4: H11-O1-C2-C3 -60°; O1-C2-C3-C4 -146°; C4-C5-C6-C7 -32°; C6-C7-C8-F9 -8° | 0.076
5: H11-O1-C2-C3 174°; O1-C2-C3-C4 83°; C4-C5-C6-C7 -31°; C6-C7-C8-F9 -5° | 0.083